# Enthalpies of isomers, computed (isolated molecules, 298.15 K, ±0.3 kcal/mol)

## C10H12O

isomer                enthalpy above the lowest of these (kcal/mol)
C/C=C(/c1ccco1)C1CC1  0.0
C/C=C(\c1ccco1)C1CC1  0.8

## C5H6BrNO2

isomer                       enthalpy above the lowest of these (kcal/mol)
C[C@@H]1C(=O)NC(=O)[C@H]1Br  0.0
C#CCOC(=O)[C@@H](N)Br        60.9
C#C[C@@H](N)C(=O)OCBr        66.1
C#CC[C@@H](NBr)C(=O)O        72.0